## Deprotonation enthalpies of OB(O)c1cc(F)co1 (calculated, isolated molecules, 298.15 K, from a machine-learned potential, ±0.02 eV)

ion formed,atom,deprotonation enthalpy (eV)
[O-]B(O)c1cc(F)co1,O,15.195